Reaction thermochemistry (computed, isolated molecules, 298.15 K, machine-learned potential, ±3 kJ/mol)

{"reaction": "Cc1cc(NC(=O)CCl)ccc1[N+](=O)[O-] + water, O ⇌ Cc1cccc(NC(=O)CCl)c1 + nitric acid, O[N+](=O)[O-]", "reaction_enthalpy_kj_per_mol": 120.5, "gibbs_energy_of_reaction_kj_per_mol": 110.5, "log10_k": -19.4}
{"reaction": "CC(=O)Nc1cccc(C)c1 + chloromethane, CCl ⇌ Cc1cccc(NC(=O)CCl)c1 + methane, C", "reaction_enthalpy_kj_per_mol": -12.9, "gibbs_energy_of_reaction_kj_per_mol": -4.3, "log10_k": 0.7}
{"reaction": "Cc1cccc(NC(=O)CCl)c1[N+](=O)[O-] + water, O ⇌ Cc1cccc(NC(=O)CCl)c1 + nitric acid, O[N+](=O)[O-]", "reaction_enthalpy_kj_per_mol": 113.5, "gibbs_energy_of_reaction_kj_per_mol": 102.5, "log10_k": -18.0}
{"reaction": "O=C(CCl)Nc1cccc(CCl)c1 + hydrogen chloride, Cl ⇌ Cc1cccc(NC(=O)CCl)c1 + chlorine, ClCl", "reaction_enthalpy_kj_per_mol": 112.8, "gibbs_energy_of_reaction_kj_per_mol": 107.8, "log10_k": -18.9}
{"reaction": "chloroethane, CCCl + Cc1cccc(NC=O)c1 ⇌ Cc1cccc(NC(=O)CCl)c1 + methane, C", "reaction_enthalpy_kj_per_mol": -28.7, "gibbs_energy_of_reaction_kj_per_mol": -20.1, "log10_k": 3.5}
{"reaction": "Cc1cccc(NC(=O)CO)c1 + hydrogen chloride, Cl ⇌ Cc1cccc(NC(=O)CCl)c1 + water, O", "reaction_enthalpy_kj_per_mol": -16.8, "gibbs_energy_of_reaction_kj_per_mol": -18.6, "log10_k": 3.3}
{"reaction": "Cc1cccc(N)c1 + O=C(O)CCl ⇌ Cc1cccc(NC(=O)CCl)c1 + water, O", "reaction_enthalpy_kj_per_mol": -25.9, "gibbs_energy_of_reaction_kj_per_mol": -18.2, "log10_k": 3.2}
{"reaction": "Cc1cc(NC(=O)CCl)ccc1Cl + hydrogen chloride, Cl ⇌ Cc1cccc(NC(=O)CCl)c1 + chlorine, ClCl", "reaction_enthalpy_kj_per_mol": 124.7, "gibbs_energy_of_reaction_kj_per_mol": 119.7, "log10_k": -21.0}
{"reaction": "CCF + Cc1cccc(NC=O)c1 ⇌ Cc1cccc(NC(=O)CF)c1 + methane, C", "reaction_enthalpy_kj_per_mol": -28.9, "gibbs_energy_of_reaction_kj_per_mol": -19.8, "log10_k": 3.5}
{"reaction": "Cc1ccc(Cl)c(NC(=O)CF)c1 + hydrogen chloride, Cl ⇌ Cc1cccc(NC(=O)CF)c1 + chlorine, ClCl", "reaction_enthalpy_kj_per_mol": 124.6, "gibbs_energy_of_reaction_kj_per_mol": 121.9, "log10_k": -21.4}
{"reaction": "Cc1cccc(NC(=O)CF)c1Cl + hydrogen chloride, Cl ⇌ Cc1cccc(NC(=O)CF)c1 + chlorine, ClCl", "reaction_enthalpy_kj_per_mol": 126.9, "gibbs_energy_of_reaction_kj_per_mol": 121.3, "log10_k": -21.3}
{"reaction": "O=C(CF)Nc1cccc(CCl)c1 + hydrogen chloride, Cl ⇌ Cc1cccc(NC(=O)CF)c1 + chlorine, ClCl", "reaction_enthalpy_kj_per_mol": 112.8, "gibbs_energy_of_reaction_kj_per_mol": 108.1, "log10_k": -18.9}
{"reaction": "Cc1ccc([N+](=O)[O-])c(NC(=O)CF)c1 + water, O ⇌ Cc1cccc(NC(=O)CF)c1 + nitric acid, O[N+](=O)[O-]", "reaction_enthalpy_kj_per_mol": 124.5, "gibbs_energy_of_reaction_kj_per_mol": 117.1, "log10_k": -20.5}
{"reaction": "Cc1cc(NC(=O)CF)cc([N+](=O)[O-])c1 + water, O ⇌ Cc1cccc(NC(=O)CF)c1 + nitric acid, O[N+](=O)[O-]", "reaction_enthalpy_kj_per_mol": 127.3, "gibbs_energy_of_reaction_kj_per_mol": 121.2, "log10_k": -21.2}
{"reaction": "Cc1cccc(N)c1 + O=C(O)CF ⇌ Cc1cccc(NC(=O)CF)c1 + water, O", "reaction_enthalpy_kj_per_mol": -27.3, "gibbs_energy_of_reaction_kj_per_mol": -19.9, "log10_k": 3.5}
{"reaction": "Cc1cccc(NC(=O)C(F)Cl)c1 + hydrogen chloride, Cl ⇌ Cc1cccc(NC(=O)CF)c1 + chlorine, ClCl", "reaction_enthalpy_kj_per_mol": 111.9, "gibbs_energy_of_reaction_kj_per_mol": 108.7, "log10_k": -19.0}
{"reaction": "O=C(CO)Nc1cccc(CCl)c1 + hydrogen chloride, Cl ⇌ Cc1cccc(NC(=O)CO)c1 + chlorine, ClCl", "reaction_enthalpy_kj_per_mol": 112.6, "gibbs_energy_of_reaction_kj_per_mol": 109.7, "log10_k": -19.2}
{"reaction": "Cc1cccc(NC(=O)CO)c1[N+](=O)[O-] + water, O ⇌ Cc1cccc(NC(=O)CO)c1 + nitric acid, O[N+](=O)[O-]", "reaction_enthalpy_kj_per_mol": 116.7, "gibbs_energy_of_reaction_kj_per_mol": 105.6, "log10_k": -18.5}
{"reaction": "CC(=O)Nc1cccc(C)c1 + methanol, CO ⇌ Cc1cccc(NC(=O)CO)c1 + methane, C", "reaction_enthalpy_kj_per_mol": -27.0, "gibbs_energy_of_reaction_kj_per_mol": -15.9, "log10_k": 2.8}
{"reaction": "Cc1ccc(Cl)c(NC(=O)CO)c1 + hydrogen chloride, Cl ⇌ Cc1cccc(NC(=O)CO)c1 + chlorine, ClCl", "reaction_enthalpy_kj_per_mol": 126.3, "gibbs_energy_of_reaction_kj_per_mol": 123.7, "log10_k": -21.7}
{"reaction": "ethanol, CCO + Cc1cccc(NC=O)c1 ⇌ Cc1cccc(NC(=O)CO)c1 + methane, C", "reaction_enthalpy_kj_per_mol": -38.8, "gibbs_energy_of_reaction_kj_per_mol": -30.1, "log10_k": 5.3}
{"reaction": "Cc1cccc(NC(=O)C=O)c1 + hydrogen, [H][H] ⇌ Cc1cccc(NC(=O)CO)c1", "reaction_enthalpy_kj_per_mol": -83.8, "gibbs_energy_of_reaction_kj_per_mol": -49.0, "log10_k": 8.6}
{"reaction": "Cc1ccc([N+](=O)[O-])c(NC(=O)CO)c1 + water, O ⇌ Cc1cccc(NC(=O)CO)c1 + nitric acid, O[N+](=O)[O-]", "reaction_enthalpy_kj_per_mol": 129.3, "gibbs_energy_of_reaction_kj_per_mol": 121.7, "log10_k": -21.3}
{"reaction": "Cc1cc(Cl)cc(NC(=O)CO)c1 + hydrogen chloride, Cl ⇌ Cc1cccc(NC(=O)CO)c1 + chlorine, ClCl", "reaction_enthalpy_kj_per_mol": 123.0, "gibbs_energy_of_reaction_kj_per_mol": 122.4, "log10_k": -21.4}
{"reaction": "Cc1cc(NC(=O)CS)cc([N+](=O)[O-])c1 + water, O ⇌ Cc1cccc(NC(=O)CS)c1 + nitric acid, O[N+](=O)[O-]", "reaction_enthalpy_kj_per_mol": 128.5, "gibbs_energy_of_reaction_kj_per_mol": 122.3, "log10_k": -21.4}
{"reaction": "Cc1ccc(Cl)c(NC(=O)CS)c1 + hydrogen chloride, Cl ⇌ Cc1cccc(NC(=O)CS)c1 + chlorine, ClCl", "reaction_enthalpy_kj_per_mol": 125.3, "gibbs_energy_of_reaction_kj_per_mol": 122.6, "log10_k": -21.5}
{"reaction": "CCS + Cc1cccc(NC=O)c1 ⇌ Cc1cccc(NC(=O)CS)c1 + methane, C", "reaction_enthalpy_kj_per_mol": -37.0, "gibbs_energy_of_reaction_kj_per_mol": -27.3, "log10_k": 4.8}
{"reaction": "Cc1cccc(N)c1 + O=C(O)CS ⇌ Cc1cccc(NC(=O)CS)c1 + water, O", "reaction_enthalpy_kj_per_mol": -20.8, "gibbs_energy_of_reaction_kj_per_mol": -12.0, "log10_k": 2.1}
{"reaction": "Cc1cccc(NC(=O)C(S)Cl)c1 + hydrogen chloride, Cl ⇌ Cc1cccc(NC(=O)CS)c1 + chlorine, ClCl", "reaction_enthalpy_kj_per_mol": 103.7, "gibbs_energy_of_reaction_kj_per_mol": 100.0, "log10_k": -17.5}
{"reaction": "Cc1ccc([N+](=O)[O-])c(NC(=O)CS)c1 + water, O ⇌ Cc1cccc(NC(=O)CS)c1 + nitric acid, O[N+](=O)[O-]", "reaction_enthalpy_kj_per_mol": 122.1, "gibbs_energy_of_reaction_kj_per_mol": 114.3, "log10_k": -20.0}
{"reaction": "O=C(CS)Nc1cccc(CCl)c1 + hydrogen chloride, Cl ⇌ Cc1cccc(NC(=O)CS)c1 + chlorine, ClCl", "reaction_enthalpy_kj_per_mol": 113.3, "gibbs_energy_of_reaction_kj_per_mol": 108.4, "log10_k": -19.0}
{"reaction": "Cc1cc(NC(=O)CS)ccc1Cl + hydrogen chloride, Cl ⇌ Cc1cccc(NC(=O)CS)c1 + chlorine, ClCl", "reaction_enthalpy_kj_per_mol": 125.4, "gibbs_energy_of_reaction_kj_per_mol": 120.3, "log10_k": -21.1}
{"reaction": "N#CC(Cl)C(=O)Nc1cccc(-c2ccccc2)c1 + hydrogen chloride, Cl ⇌ N#CCC(=O)Nc1cccc(-c2ccccc2)c1 + chlorine, ClCl", "reaction_enthalpy_kj_per_mol": 82.6, "gibbs_energy_of_reaction_kj_per_mol": 78.8, "log10_k": -13.8}
{"reaction": "N#CCC(=O)Nc1ccc(Cl)c(-c2ccccc2)c1 + hydrogen chloride, Cl ⇌ N#CCC(=O)Nc1cccc(-c2ccccc2)c1 + chlorine, ClCl", "reaction_enthalpy_kj_per_mol": 113.4, "gibbs_energy_of_reaction_kj_per_mol": 111.2, "log10_k": -19.5}
{"reaction": "N#CCC(=O)O + Nc1cccc(-c2ccccc2)c1 ⇌ N#CCC(=O)Nc1cccc(-c2ccccc2)c1 + water, O", "reaction_enthalpy_kj_per_mol": -23.5, "gibbs_energy_of_reaction_kj_per_mol": -14.3, "log10_k": 2.5}
{"reaction": "N#CCC(=O)Nc1cccc(-c2ccccc2)c1[N+](=O)[O-] + water, O ⇌ N#CCC(=O)Nc1cccc(-c2ccccc2)c1 + nitric acid, O[N+](=O)[O-]", "reaction_enthalpy_kj_per_mol": 101.1, "gibbs_energy_of_reaction_kj_per_mol": 93.4, "log10_k": -16.4}
{"reaction": "N#CCC(=O)Nc1cccc(-c2ccc([N+](=O)[O-])cc2)c1 + water, O ⇌ N#CCC(=O)Nc1cccc(-c2ccccc2)c1 + nitric acid, O[N+](=O)[O-]", "reaction_enthalpy_kj_per_mol": 128.3, "gibbs_energy_of_reaction_kj_per_mol": 121.4, "log10_k": -21.3}
{"reaction": "CCC#N + O=CNc1cccc(-c2ccccc2)c1 ⇌ N#CCC(=O)Nc1cccc(-c2ccccc2)c1 + methane, C", "reaction_enthalpy_kj_per_mol": -28.5, "gibbs_energy_of_reaction_kj_per_mol": -18.6, "log10_k": 3.3}
{"reaction": "N#CCC(=O)Nc1cccc(-c2ccccc2Cl)c1 + hydrogen chloride, Cl ⇌ N#CCC(=O)Nc1cccc(-c2ccccc2)c1 + chlorine, ClCl", "reaction_enthalpy_kj_per_mol": 115.5, "gibbs_energy_of_reaction_kj_per_mol": 112.4, "log10_k": -19.7}
{"reaction": "NC(=O)CC(=O)Nc1cccc(-c2ccccc2)c1 ⇌ N#CCC(=O)Nc1cccc(-c2ccccc2)c1 + water, O", "reaction_enthalpy_kj_per_mol": 87.6, "gibbs_energy_of_reaction_kj_per_mol": 39.0, "log10_k": -6.8}
{"reaction": "NC(=O)CC(=O)Nc1cccc(Br)c1 ⇌ N#CCC(=O)Nc1cccc(Br)c1 + water, O", "reaction_enthalpy_kj_per_mol": 89.5, "gibbs_energy_of_reaction_kj_per_mol": 40.9, "log10_k": -7.2}
{"reaction": "CCC#N + O=CNc1cccc(Br)c1 ⇌ N#CCC(=O)Nc1cccc(Br)c1 + methane, C", "reaction_enthalpy_kj_per_mol": -27.4, "gibbs_energy_of_reaction_kj_per_mol": -18.4, "log10_k": 3.2}
{"reaction": "N#CCC(=O)Nc1ccc([N+](=O)[O-])c(Br)c1 + water, O ⇌ N#CCC(=O)Nc1cccc(Br)c1 + nitric acid, O[N+](=O)[O-]", "reaction_enthalpy_kj_per_mol": 96.1, "gibbs_energy_of_reaction_kj_per_mol": 89.8, "log10_k": -15.7}
{"reaction": "N#CC(Cl)C(=O)Nc1cccc(Br)c1 + hydrogen chloride, Cl ⇌ N#CCC(=O)Nc1cccc(Br)c1 + chlorine, ClCl", "reaction_enthalpy_kj_per_mol": 81.8, "gibbs_energy_of_reaction_kj_per_mol": 78.4, "log10_k": -13.7}
{"reaction": "N#CCC(=O)Nc1cc(Br)cc([N+](=O)[O-])c1 + water, O ⇌ N#CCC(=O)Nc1cccc(Br)c1 + nitric acid, O[N+](=O)[O-]", "reaction_enthalpy_kj_per_mol": 117.6, "gibbs_energy_of_reaction_kj_per_mol": 111.4, "log10_k": -19.5}
{"reaction": "N#CCC(=O)O + Nc1cccc(Br)c1 ⇌ N#CCC(=O)Nc1cccc(Br)c1 + water, O", "reaction_enthalpy_kj_per_mol": -19.6, "gibbs_energy_of_reaction_kj_per_mol": -11.4, "log10_k": 2.0}
{"reaction": "N#CCC(=O)Nc1ccc(Cl)c(Br)c1 + hydrogen chloride, Cl ⇌ N#CCC(=O)Nc1cccc(Br)c1 + chlorine, ClCl", "reaction_enthalpy_kj_per_mol": 112.0, "gibbs_energy_of_reaction_kj_per_mol": 109.1, "log10_k": -19.1}
{"reaction": "N#CCC(=O)Nc1cccc(Cl)c1 + hydrogen bromide, Br ⇌ N#CCC(=O)Nc1cccc(Br)c1 + hydrogen chloride, Cl", "reaction_enthalpy_kj_per_mol": -4.3, "gibbs_energy_of_reaction_kj_per_mol": -4.1, "log10_k": 0.7}
{"reaction": "N#CCC(=O)Nc1cc(C(=O)O)ccc1[N+](=O)[O-] + water, O ⇌ N#CCC(=O)Nc1cccc(C(=O)O)c1 + nitric acid, O[N+](=O)[O-]", "reaction_enthalpy_kj_per_mol": 109.6, "gibbs_energy_of_reaction_kj_per_mol": 102.0, "log10_k": -17.9}
{"reaction": "NC(=O)CC(=O)Nc1cccc(C(=O)O)c1 ⇌ N#CCC(=O)Nc1cccc(C(=O)O)c1 + water, O", "reaction_enthalpy_kj_per_mol": 89.1, "gibbs_energy_of_reaction_kj_per_mol": 40.6, "log10_k": -7.1}
{"reaction": "N#CCC(=O)Nc1cc(Cl)cc(C(=O)O)c1 + hydrogen chloride, Cl ⇌ N#CCC(=O)Nc1cccc(C(=O)O)c1 + chlorine, ClCl", "reaction_enthalpy_kj_per_mol": 118.5, "gibbs_energy_of_reaction_kj_per_mol": 116.2, "log10_k": -20.4}
{"reaction": "COC(=O)c1cccc(NC(=O)CC#N)c1 + water, O ⇌ N#CCC(=O)Nc1cccc(C(=O)O)c1 + methanol, CO", "reaction_enthalpy_kj_per_mol": 21.2, "gibbs_energy_of_reaction_kj_per_mol": 15.9, "log10_k": -2.8}
{"reaction": "N#CCC(=O)O + Nc1cccc(C(=O)O)c1 ⇌ N#CCC(=O)Nc1cccc(C(=O)O)c1 + water, O", "reaction_enthalpy_kj_per_mol": -20.2, "gibbs_energy_of_reaction_kj_per_mol": -11.9, "log10_k": 2.1}
{"reaction": "N#CCC(=O)Nc1cccc(C(=O)O)c1[N+](=O)[O-] + water, O ⇌ N#CCC(=O)Nc1cccc(C(=O)O)c1 + nitric acid, O[N+](=O)[O-]", "reaction_enthalpy_kj_per_mol": 86.8, "gibbs_energy_of_reaction_kj_per_mol": 78.3, "log10_k": -13.7}
{"reaction": "CNC(=O)c1cccc(NC(=O)CC#N)c1 + water, O ⇌ N#CCC(=O)Nc1cccc(C(=O)O)c1 + methylamine, CN", "reaction_enthalpy_kj_per_mol": 20.6, "gibbs_energy_of_reaction_kj_per_mol": 17.7, "log10_k": -3.1}
{"reaction": "hydrogen cyanide, C#N + CCC(=O)Nc1cccc(C(=O)O)c1 ⇌ N#CCC(=O)Nc1cccc(C(=O)O)c1 + methane, C", "reaction_enthalpy_kj_per_mol": -30.9, "gibbs_energy_of_reaction_kj_per_mol": -27.8, "log10_k": 4.9}
{"reaction": "N#CC(Cl)C(=O)Nc1cccc(C(F)(F)F)c1 + hydrogen chloride, Cl ⇌ N#CCC(=O)Nc1cccc(C(F)(F)F)c1 + chlorine, ClCl", "reaction_enthalpy_kj_per_mol": 81.6, "gibbs_energy_of_reaction_kj_per_mol": 78.0, "log10_k": -13.7}
{"reaction": "N#CCC(=O)Nc1ccc(Cl)c(C(F)(F)F)c1 + hydrogen chloride, Cl ⇌ N#CCC(=O)Nc1cccc(C(F)(F)F)c1 + chlorine, ClCl", "reaction_enthalpy_kj_per_mol": 107.4, "gibbs_energy_of_reaction_kj_per_mol": 104.2, "log10_k": -18.3}
{"reaction": "Cc1cccc(NC(=O)CC#N)c1 + fluoroform, FC(F)F ⇌ N#CCC(=O)Nc1cccc(C(F)(F)F)c1 + methane, C", "reaction_enthalpy_kj_per_mol": -18.7, "gibbs_energy_of_reaction_kj_per_mol": -7.9, "log10_k": 1.4}
{"reaction": "N#CCC(=O)Nc1cc(Cl)cc(C(F)(F)F)c1 + hydrogen chloride, Cl ⇌ N#CCC(=O)Nc1cccc(C(F)(F)F)c1 + chlorine, ClCl", "reaction_enthalpy_kj_per_mol": 117.3, "gibbs_energy_of_reaction_kj_per_mol": 114.9, "log10_k": -20.1}
{"reaction": "acetonitrile, CC#N + CC(=O)Nc1cccc(C(F)(F)F)c1 ⇌ N#CCC(=O)Nc1cccc(C(F)(F)F)c1 + methane, C", "reaction_enthalpy_kj_per_mol": 1.9, "gibbs_energy_of_reaction_kj_per_mol": 10.4, "log10_k": -1.8}
{"reaction": "N#CCC(=O)Nc1cc(C(F)(F)F)ccc1[N+](=O)[O-] + water, O ⇌ N#CCC(=O)Nc1cccc(C(F)(F)F)c1 + nitric acid, O[N+](=O)[O-]", "reaction_enthalpy_kj_per_mol": 109.5, "gibbs_energy_of_reaction_kj_per_mol": 101.9, "log10_k": -17.9}
{"reaction": "NC(=O)CC(=O)Nc1cccc(C(F)(F)F)c1 ⇌ N#CCC(=O)Nc1cccc(C(F)(F)F)c1 + water, O", "reaction_enthalpy_kj_per_mol": 90.6, "gibbs_energy_of_reaction_kj_per_mol": 42.1, "log10_k": -7.4}
{"reaction": "N#CCC(=O)O + Nc1cccc(C(F)(F)F)c1 ⇌ N#CCC(=O)Nc1cccc(C(F)(F)F)c1 + water, O", "reaction_enthalpy_kj_per_mol": -18.4, "gibbs_energy_of_reaction_kj_per_mol": -10.0, "log10_k": 1.8}
{"reaction": "CCC#N + O=CNc1cccc(C=O)c1 ⇌ N#CCC(=O)Nc1cccc(C=O)c1 + methane, C", "reaction_enthalpy_kj_per_mol": -25.9, "gibbs_energy_of_reaction_kj_per_mol": -17.1, "log10_k": 3.0}
{"reaction": "COC(O)c1cccc(NC(=O)CC#N)c1 ⇌ N#CCC(=O)Nc1cccc(C=O)c1 + methanol, CO", "reaction_enthalpy_kj_per_mol": 36.6, "gibbs_energy_of_reaction_kj_per_mol": -16.7, "log10_k": 2.9}
{"reaction": "N#CCC(=O)Nc1cccc(C(O)C#N)c1 ⇌ N#CCC(=O)Nc1cccc(C=O)c1 + hydrogen cyanide, C#N", "reaction_enthalpy_kj_per_mol": 34.2, "gibbs_energy_of_reaction_kj_per_mol": -11.8, "log10_k": 2.1}
{"reaction": "N#CCC(=O)O + Nc1cccc(C=O)c1 ⇌ N#CCC(=O)Nc1cccc(C=O)c1 + water, O", "reaction_enthalpy_kj_per_mol": -19.1, "gibbs_energy_of_reaction_kj_per_mol": -11.3, "log10_k": 2.0}
{"reaction": "N#CCC(=O)Nc1ccc([N+](=O)[O-])c(C=O)c1 + water, O ⇌ N#CCC(=O)Nc1cccc(C=O)c1 + nitric acid, O[N+](=O)[O-]", "reaction_enthalpy_kj_per_mol": 98.6, "gibbs_energy_of_reaction_kj_per_mol": 92.0, "log10_k": -16.1}
{"reaction": "N#CCC(=O)Nc1cc(C=O)cc([N+](=O)[O-])c1 + water, O ⇌ N#CCC(=O)Nc1cccc(C=O)c1 + nitric acid, O[N+](=O)[O-]", "reaction_enthalpy_kj_per_mol": 117.1, "gibbs_energy_of_reaction_kj_per_mol": 110.9, "log10_k": -19.4}
{"reaction": "CN=Cc1cccc(NC(=O)CC#N)c1 + water, O ⇌ N#CCC(=O)Nc1cccc(C=O)c1 + methylamine, CN", "reaction_enthalpy_kj_per_mol": 24.0, "gibbs_energy_of_reaction_kj_per_mol": 18.8, "log10_k": -3.3}
{"reaction": "N#CCC(=O)Nc1cccc(CO)c1 ⇌ N#CCC(=O)Nc1cccc(C=O)c1 + hydrogen, [H][H]", "reaction_enthalpy_kj_per_mol": 59.5, "gibbs_energy_of_reaction_kj_per_mol": 24.5, "log10_k": -4.3}
{"reaction": "NC(=O)CC(=O)Nc1cccc(CO)c1 ⇌ N#CCC(=O)Nc1cccc(CO)c1 + water, O", "reaction_enthalpy_kj_per_mol": 87.4, "gibbs_energy_of_reaction_kj_per_mol": 39.0, "log10_k": -6.8}
{"reaction": "methanol, CO + Cc1cccc(NC(=O)CC#N)c1 ⇌ N#CCC(=O)Nc1cccc(CO)c1 + methane, C", "reaction_enthalpy_kj_per_mol": -18.8, "gibbs_energy_of_reaction_kj_per_mol": -8.4, "log10_k": 1.5}
{"reaction": "N#CCC(=O)Nc1cc(CO)ccc1[N+](=O)[O-] + water, O ⇌ N#CCC(=O)Nc1cccc(CO)c1 + nitric acid, O[N+](=O)[O-]", "reaction_enthalpy_kj_per_mol": 118.2, "gibbs_energy_of_reaction_kj_per_mol": 110.4, "log10_k": -19.3}
{"reaction": "N#CCC(=O)Nc1cc(CO)ccc1Cl + hydrogen chloride, Cl ⇌ N#CCC(=O)Nc1cccc(CO)c1 + chlorine, ClCl", "reaction_enthalpy_kj_per_mol": 123.1, "gibbs_energy_of_reaction_kj_per_mol": 120.3, "log10_k": -21.1}
{"reaction": "N#CCC(=O)O + Nc1cccc(CO)c1 ⇌ N#CCC(=O)Nc1cccc(CO)c1 + water, O", "reaction_enthalpy_kj_per_mol": -22.6, "gibbs_energy_of_reaction_kj_per_mol": -14.2, "log10_k": 2.5}
{"reaction": "N#CCC(=O)Nc1cccc(C(O)Cl)c1 + hydrogen chloride, Cl ⇌ N#CCC(=O)Nc1cccc(CO)c1 + chlorine, ClCl", "reaction_enthalpy_kj_per_mol": 137.4, "gibbs_energy_of_reaction_kj_per_mol": 133.2, "log10_k": -23.3}
{"reaction": "N#CCC(=O)Nc1ccc(Cl)c(CO)c1 + hydrogen chloride, Cl ⇌ N#CCC(=O)Nc1cccc(CO)c1 + chlorine, ClCl", "reaction_enthalpy_kj_per_mol": 123.8, "gibbs_energy_of_reaction_kj_per_mol": 120.5, "log10_k": -21.1}
{"reaction": "N#CCC(=O)Nc1cccc(CO)c1[N+](=O)[O-] + water, O ⇌ N#CCC(=O)Nc1cccc(CO)c1 + nitric acid, O[N+](=O)[O-]", "reaction_enthalpy_kj_per_mol": 112.0, "gibbs_energy_of_reaction_kj_per_mol": 100.7, "log10_k": -17.6}
{"reaction": "NC(=O)CC(=O)Nc1cccc(N)c1 ⇌ N#CCC(=O)Nc1cccc(N)c1 + water, O", "reaction_enthalpy_kj_per_mol": 86.1, "gibbs_energy_of_reaction_kj_per_mol": 37.7, "log10_k": -6.6}
{"reaction": "N#CCC(=O)Nc1cc(N)ccc1[N+](=O)[O-] + water, O ⇌ N#CCC(=O)Nc1cccc(N)c1 + nitric acid, O[N+](=O)[O-]", "reaction_enthalpy_kj_per_mol": 124.4, "gibbs_energy_of_reaction_kj_per_mol": 117.0, "log10_k": -20.5}
{"reaction": "N#CCC(=O)Nc1cc(N)cc(Cl)c1 + hydrogen chloride, Cl ⇌ N#CCC(=O)Nc1cccc(N)c1 + chlorine, ClCl", "reaction_enthalpy_kj_per_mol": 122.0, "gibbs_energy_of_reaction_kj_per_mol": 119.6, "log10_k": -21.0}
{"reaction": "N#CCC(=O)Nc1ccc(Cl)c(N)c1 + hydrogen chloride, Cl ⇌ N#CCC(=O)Nc1cccc(N)c1 + chlorine, ClCl", "reaction_enthalpy_kj_per_mol": 126.1, "gibbs_energy_of_reaction_kj_per_mol": 122.9, "log10_k": -21.5}
{"reaction": "hydrogen cyanide, C#N + CCC(=O)Nc1cccc(N)c1 ⇌ N#CCC(=O)Nc1cccc(N)c1 + methane, C", "reaction_enthalpy_kj_per_mol": -34.4, "gibbs_energy_of_reaction_kj_per_mol": -30.9, "log10_k": 5.4}
{"reaction": "N#CCC(=O)Nc1cc(N)cc([N+](=O)[O-])c1 + water, O ⇌ N#CCC(=O)Nc1cccc(N)c1 + nitric acid, O[N+](=O)[O-]", "reaction_enthalpy_kj_per_mol": 126.1, "gibbs_energy_of_reaction_kj_per_mol": 119.7, "log10_k": -21.0}
{"reaction": "N#CCC(=O)O + Nc1cccc(N)c1 ⇌ N#CCC(=O)Nc1cccc(N)c1 + water, O", "reaction_enthalpy_kj_per_mol": -25.9, "gibbs_energy_of_reaction_kj_per_mol": -19.7, "log10_k": 3.4}
{"reaction": "N#CC(Cl)C(=O)Nc1cccc(N)c1 + hydrogen chloride, Cl ⇌ N#CCC(=O)Nc1cccc(N)c1 + chlorine, ClCl", "reaction_enthalpy_kj_per_mol": 83.3, "gibbs_energy_of_reaction_kj_per_mol": 79.9, "log10_k": -14.0}
{"reaction": "N#CCC(=O)Nc1ccc([N+](=O)[O-])c(S)c1 + water, O ⇌ N#CCC(=O)Nc1cccc(S)c1 + nitric acid, O[N+](=O)[O-]", "reaction_enthalpy_kj_per_mol": 112.2, "gibbs_energy_of_reaction_kj_per_mol": 103.5, "log10_k": -18.1}
{"reaction": "N#CC(Cl)C(=O)Nc1cccc(S)c1 + hydrogen chloride, Cl ⇌ N#CCC(=O)Nc1cccc(S)c1 + chlorine, ClCl", "reaction_enthalpy_kj_per_mol": 82.1, "gibbs_energy_of_reaction_kj_per_mol": 78.7, "log10_k": -13.8}
{"reaction": "N#CCC(=O)O + Nc1cccc(S)c1 ⇌ N#CCC(=O)Nc1cccc(S)c1 + water, O", "reaction_enthalpy_kj_per_mol": -22.7, "gibbs_energy_of_reaction_kj_per_mol": -13.7, "log10_k": 2.4}
{"reaction": "acetonitrile, CC#N + CC(=O)Nc1cccc(S)c1 ⇌ N#CCC(=O)Nc1cccc(S)c1 + methane, C", "reaction_enthalpy_kj_per_mol": 0.1, "gibbs_energy_of_reaction_kj_per_mol": 8.5, "log10_k": -1.5}
{"reaction": "N#CCC(=O)Nc1cc(S)ccc1[N+](=O)[O-] + water, O ⇌ N#CCC(=O)Nc1cccc(S)c1 + nitric acid, O[N+](=O)[O-]", "reaction_enthalpy_kj_per_mol": 119.2, "gibbs_energy_of_reaction_kj_per_mol": 110.6, "log10_k": -19.4}
{"reaction": "N#CCC(=O)Nc1cccc(S)c1Cl + hydrogen chloride, Cl ⇌ N#CCC(=O)Nc1cccc(S)c1 + chlorine, ClCl", "reaction_enthalpy_kj_per_mol": 119.9, "gibbs_energy_of_reaction_kj_per_mol": 115.3, "log10_k": -20.2}
{"reaction": "N#CCC(=O)Nc1cc(S)cc(Cl)c1 + hydrogen chloride, Cl ⇌ N#CCC(=O)Nc1cccc(S)c1 + chlorine, ClCl", "reaction_enthalpy_kj_per_mol": 119.5, "gibbs_energy_of_reaction_kj_per_mol": 117.2, "log10_k": -20.5}
{"reaction": "NC(=O)CC(=O)Nc1cccc(S)c1 ⇌ N#CCC(=O)Nc1cccc(S)c1 + water, O", "reaction_enthalpy_kj_per_mol": 88.5, "gibbs_energy_of_reaction_kj_per_mol": 40.2, "log10_k": -7.0}